# Bond strengths (computed, isolated molecules, 298.15 K, ±2 kJ/mol)

## CSC=CCBr

bond: radicals formed, bond dissociation enthalpy (kJ/mol)
- C-H: CSC=[C]CBr + [H] (hydrogen atom), 455
- C-H: CS[C]=CCBr + [H] (hydrogen atom), 432
- C-C: [CH]=CSC + [CH2]Br, 424
- C-H: [CH2]SC=CCBr + [H] (hydrogen atom), 395
- C-S: C[S] + [CH]=CCBr, 359
- C-H: CSC=C[CH]Br + [H] (hydrogen atom), 345
- C-S: [CH3] (methyl radical) + [S]C=CCBr, 282
- C-Br: [CH2]C=CSC + [Br] (bromine atom), 222

## CSC=CCC(C)(C)C

- C-H: CSC=[C]CC(C)(C)C + [H] (hydrogen atom), 448
- C-H: CS[C]=CCC(C)(C)C + [H] (hydrogen atom), 432
- C-H: [CH2]C(C)(C)CC=CSC + [H] (hydrogen atom), 429
- C-C: [CH]=CSC + [CH2]C(C)(C)C, 429
- C-H: [CH2]SC=CCC(C)(C)C + [H] (hydrogen atom), 392
- C-C: CSC=CC[C](C)C + [CH3] (methyl radical), 368
- C-S: C[S] + [CH]=CCC(C)(C)C, 359
- C-H: CSC=C[CH]C(C)(C)C + [H] (hydrogen atom), 350
- C-C: [CH2]C=CSC + C[C](C)C (tert-butyl radical), 292
- C-S: [CH3] (methyl radical) + CC(C)(C)CC=C[S], 278

## CSC=CCC(F)(F)F

- C-F: CSC=CC[C](F)F + [F] (fluorine atom), 535
- C-H: CSC=[C]CC(F)(F)F + [H] (hydrogen atom), 460
- C-C: [CH]=CSC + [CH2]C(F)(F)F, 437
- C-H: CS[C]=CCC(F)(F)F + [H] (hydrogen atom), 433
- C-H: [CH2]SC=CCC(F)(F)F + [H] (hydrogen atom), 395
- C-S: C[S] + [CH]=CCC(F)(F)F, 359
- C-H: CSC=C[CH]C(F)(F)F + [H] (hydrogen atom), 352
- C-C: [CH2]C=CSC + F[C](F)F, 349
- C-S: [CH3] (methyl radical) + FC(F)(F)CC=C[S], 284

## CSC=CCC1CC1

- C-H: CSC=CCC1[CH]C1 + [H] (hydrogen atom), 455
- C-H: CSC=[C]CC1CC1 + [H] (hydrogen atom), 451
- C-H: CSC=CC[C]1CC1 + [H] (hydrogen atom), 445
- C-H: CS[C]=CCC1CC1 + [H] (hydrogen atom), 432
- C-C: [CH]=CSC + [CH2]C1CC1, 412
- C-H: [CH2]SC=CCC1CC1 + [H] (hydrogen atom), 392
- C-S: C[S] + [CH]=CCC1CC1, 357
- C-H: CSC=C[CH]C1CC1 + [H] (hydrogen atom), 340
- C-C: [CH2]C=CSC + [CH]1CC1, 338
- C-S: [CH3] (methyl radical) + [S]C=CCC1CC1, 277